Computed reaction energies (isolated molecules, 298.15 K, ±0.03 eV):

reaction,reaction enthalpy (eV),Gibbs energy of reaction (eV)
c1cnc2c(c1)SCO2 + OO ⇌ O=S1COc2ncccc21 + O,-2.078,-2.024
CC(=O)NC(C)(C)CO + O ⇌ CC(=O)O + CC(C)(N)CO,0.194,0.121
Fc1cncs1 + ClCl ⇌ Fc1scnc1Cl + Cl,-1.129,-1.111